Dissociation curves, calculated (gas phase, molecules kept rigid in the shapes that they have in contact, zero with the same shapes far apart, from a machine-learned potential, ±0.4 kJ/mol)

Nc1ccn[nH]1 and c1cnc[nH]1, N···C

distance (Å),energy (kJ/mol)
2.63,-27
2.83,-42
3.03,-46
3.23,-44
3.43,-39
3.73,-31
4.03,-24
4.53,-16
5.03,-11
6.03,-5
7.03,-3
9.03,-1

CC/C=C/CCl and c1ccoc1, Cl···C

distance (Å),energy (kJ/mol)
3.38,-12
3.58,-15
3.78,-16
3.98,-15
4.18,-14
4.48,-12
4.78,-10
5.28,-8
5.78,-6
6.78,-3
7.78,-1
9.78,0

c1cc[nH]c1 and Oc1ccccn1, N···C

distance (Å),energy (kJ/mol)
2.84,-9
3.04,-17
3.24,-19
3.44,-18
3.64,-16
3.94,-12
4.24,-9
4.74,-6
5.24,-4
6.24,-2
7.24,-1
9.24,0

C1O[C@@H]1N1CC1 and C=O, O···C

distance (Å),energy (kJ/mol)
2.30,-14
2.50,-24
2.70,-26
2.90,-25
3.10,-22
3.40,-18
3.70,-14
4.20,-9
4.70,-6
5.70,-3
6.70,-2
8.70,-1

CO[P@@H]C and CC#N, P···C

distance (Å),energy (kJ/mol)
3.44,-10
3.64,-17
3.84,-18
4.04,-17
4.24,-15
4.54,-12
4.84,-9
5.34,-6
5.84,-4
6.84,-2
7.84,-1
9.84,0

CS[C@@H](C)N and O=c1cccc[nH]1, S···H

distance (Å),energy (kJ/mol)
1.96,-21
2.16,-44
2.36,-49
2.56,-46
2.76,-41
3.06,-31
3.36,-23
3.86,-14
4.36,-9
5.36,-4
6.36,-2
8.36,-1